Effects of one substituent (computed, isolated molecules, 298.15 K, ±2 kJ/mol)

**Bond dissociation enthalpy**

| substituent | molecule | product | bond dissociation enthalpy (kJ/mol) |
| --- | --- | --- | --- |
| methylthio | CSC1CCCCN1 | CS[C]1CCCCN1 + [H] | 369.2 |
| dimethylamino | CN(C)C1CCCCN1 | CN(C)[C]1CCCCN1 + [H] | 377.9 |
| methyl | CC1CCCCN1 | C[C]1CCCCN1 + [H] | 381.5 |
| tert-butyl | CC(C)(C)C1CCCCN1 | CC(C)(C)[C]1CCCCN1 + [H] | 381.7 |
| hydroxy | OC1CCCCN1 | O[C]1CCCCN1 + [H] | 388.8 |

**Deprotonation enthalpy**

| substituent | molecule | product | deprotonation enthalpy (kJ/mol) |
| --- | --- | --- | --- |
| 4-(trifluoromethyl)phenyl | CC(=O)SCc1ccc(C(F)(F)F)cc1 | [CH2-]C(=O)SCc1ccc(C(F)(F)F)cc1 | 1474.4 |
| chloro | CC(=O)SCCl | [CH2-]C(=O)SCCl | 1475.2 |
| 4-methoxyphenyl | COc1ccc(CSC(C)=O)cc1 | [CH2-]C(=O)SCc1ccc(OC)cc1 | 1497.9 |
| trimethylsilyl | CC(=O)SC[Si](C)(C)C | [CH2-]C(=O)SC[Si](C)(C)C | 1505.1 |
| cyclobutyl | CC(=O)SCC1CCC1 | [CH2-]C(=O)SCC1CCC1 | 1508.5 |

**Proton affinity**

| substituent | molecule | product | proton affinity (kJ/mol) |
| --- | --- | --- | --- |
| methylsulfonyl | CS(=O)(=O)c1nccc(CO)n1 | CS(=O)(=O)c1nccc(CO)[nH+]1 | 901.7 |
| mercapto | OCc1ccnc(S)n1 | OCc1ccnc(S)[nH+]1 | 916.6 |
| acetoxy | CC(=O)Oc1nccc(CO)n1 | CC(=O)Oc1nccc(CO)[nH+]1 | 930.2 |
| amino | Nc1nccc(CO)n1 | Nc1nccc(CO)[nH+]1 | 937.5 |
| tert-butyl | CC(C)(C)c1nccc(CO)n1 | CC(C)(C)c1nccc(CO)[nH+]1 | 948.7 |